Bond dissociation enthalpies of CN(C)C(O)C(O)CO (computed, gas phase, 298.15 K, from a machine-learned potential, ±0.5 kcal/mol)

bond: radicals formed | bond dissociation enthalpy (kcal/mol)
C-N: methyl radical, [CH3] + C[N]C(O)C(O)CO | 77.9
C-N: C[N]C + O[CH]C(O)CO | 79.8
C-O: CN(C)[CH]C(O)CO + hydroxyl radical, [OH] | 93.4
C-C: CN(C)[CH]O + O[CH]CO | 84.1
C-O: CN(C)C(O)[CH]CO + hydroxyl radical, [OH] | 98.4
C-C: CN(C)C(O)[CH]O + [CH2]O | 85.3
C-O: [CH2]C(O)C(O)N(C)C + hydroxyl radical, [OH] | 97.6
C-H: [CH2]N(C)C(O)C(O)CO + hydrogen atom, [H] | 95.2
C-H: CN(C)[C](O)C(O)CO + hydrogen atom, [H] | 92.6
O-H: CN(C)C([O])C(O)CO + hydrogen atom, [H] | 105.3
C-H: CN(C)C(O)[C](O)CO + hydrogen atom, [H] | 94.2
O-H: CN(C)C(O)C([O])CO + hydrogen atom, [H] | 107.1
C-H: CN(C)C(O)C(O)[CH]O + hydrogen atom, [H] | 93.8
O-H: CN(C)C(O)C(O)C[O] + hydrogen atom, [H] | 107.3